**Bonds broken and formed, calculated (isolated molecules, 298.15 K, bond dissociation enthalpies in kcal/mol, ±0.6 kcal/mol)**

CN(C=Cc1ccc(Cl)cc1)CC1CC1 + chlorine, ClCl -> CN(C=Cc1ccc(Cl)cc1Cl)CC1CC1 + hydrogen chloride, Cl: ΔH -29.3 kcal/mol
  broken: C-H in CN(C=Cc1ccc(Cl)cc1)CC1CC1 112.8, Cl-Cl in chlorine, ClCl 57.8
  formed: C-Cl in CN(C=Cc1ccc(Cl)cc1Cl)CC1CC1 96.9, H-Cl in hydrogen chloride, Cl 103.0

CCCNC(=O)NCC(F)(F)F + hydrogen fluoride, F -> O=C(NCF)NCC(F)(F)F + ethane, CC: ΔH 8.1 kcal/mol
  broken: C-C in CCCNC(=O)NCC(F)(F)F 83.4, F-H in hydrogen fluoride, F 136.3
  formed: C-F in O=C(NCF)NCC(F)(F)F 110.6, C-H in ethane, CC 101.0